# Computed bonds broken and formed (gas phase, 298.15 K, bond dissociation enthalpies in kcal/mol, from a machine-learned potential, ±0.5 kcal/mol)

OOCCc1cccs1 + ClCl (chlorine) → OOCC(Cl)c1cccs1 + Cl (hydrogen chloride); broken C-H in OOCCc1cccs1 85.9, Cl-Cl in ClCl (chlorine) 57.8; formed C-Cl in OOCC(Cl)c1cccs1 69.1, H-Cl in Cl (hydrogen chloride) 103.0; ΔH 143.7 - 172.1 = -28.4 kcal/mol

C#CCCCOS(C)(=O)=O + Br (hydrogen bromide) → CS(=O)(=O)OCCBr + C#CC (propyne); broken C-C in C#CCCCOS(C)(=O)=O 80.8, Br-H in Br (hydrogen bromide) 87.2; formed C-Br in CS(=O)(=O)OCCBr 70.6, C-H in C#CC (propyne) 91.5; ΔH 168.0 - 162.1 = 5.9 kcal/mol

CC(Br)OS(C)(=O)=O + ClCl (chlorine) → CC(Cl)(Br)OS(C)(=O)=O + Cl (hydrogen chloride); broken C-H in CC(Br)OS(C)(=O)=O 99.6, Cl-Cl in ClCl (chlorine) 57.8; formed C-Cl in CC(Cl)(Br)OS(C)(=O)=O 75.7, H-Cl in Cl (hydrogen chloride) 103.0; ΔH 157.4 - 178.7 = -21.3 kcal/mol

CC(C)C(C)OS(C)(=O)=O + O (water) → CC(OS(C)(=O)=O)C(C)(C)O + [H][H] (hydrogen); broken C-H in CC(C)C(C)OS(C)(=O)=O 97.0, O-H in O (water) 118.6; formed C-O in CC(OS(C)(=O)=O)C(C)(C)O 96.9, H-H in [H][H] (hydrogen) 104.1; ΔH 215.6 - 201.0 = 14.6 kcal/mol